Heats of reaction (computed, gas phase, 298.15 K, machine-learned potential, ±0.03 eV)

reaction: reaction enthalpy (eV), Gibbs energy of reaction (eV)
COC1CC(CC(=O)c2cnc(F)cc2C(Cl)CO)C(CC2CC2)C1 + Cl (hydrogen chloride) = COC1CC(CC(=O)c2cnc(F)cc2CCO)C(CC2CC2)C1 + ClCl (chlorine): 1.183, 1.163
COC1CC(CC2CC2)C(Cl)(CC(=O)c2cnc(F)cc2CCO)C1 + Cl (hydrogen chloride) = COC1CC(CC(=O)c2cnc(F)cc2CCO)C(CC2CC2)C1 + ClCl (chlorine): 1.255, 1.249
COC1CC(CN)CCC(CO)(OCCl)C1 + Cl (hydrogen chloride) = COC1CC(CN)CCC(CO)(OC)C1 + ClCl (chlorine): 1.385, 1.305
CO (methanol) + COC1CC(CN)CCC(C)(OC)C1 = COC1CC(CN)CCC(CO)(OC)C1 + C (methane): -0.282, -0.183
COC1CC(N)C(Cl)CN1 + Cl (hydrogen chloride) = COC1CC(N)CCN1 + ClCl (chlorine): 1.363, 1.343
COC1CC(N)CC(Cl)N1 + Cl (hydrogen chloride) = COC1CC(N)CCN1 + ClCl (chlorine): 1.447, 1.421
COC1CC(NN)C(Cl)O1 + Cl (hydrogen chloride) = COC1CC(NN)CO1 + ClCl (chlorine): 1.376, 1.338
NNC1COC(OCCl)C1 + Cl (hydrogen chloride) = COC1CC(NN)CO1 + ClCl (chlorine): 1.317, 1.294